Conformers, calculated (gas phase, atoms numbered as in the SMILES, hydrogens last, machine-learned potential, ±0.4 kJ/mol):

**C=Cc1oc(OC(=O)c2cccc3cn[nH]c23)nc1S**

conformer: shape | energy above the lowest (kJ/mol)
1: C1-C2-C3-O4 1°; O4-C5-O6-C7 84°; C5-O6-C7-O8 -2°; O6-C7-C9-C10 -1°; N18-C19-S20-H29 58°; hydrogen bond N16-H···O8 2.30 Å | 0.0
2: C1-C2-C3-O4 -1°; O4-C5-O6-C7 82°; C5-O6-C7-O8 0°; O6-C7-C9-C10 -1°; N18-C19-S20-H29 175°; hydrogen bond N16-H···O8 2.30 Å | 5.1
3: C1-C2-C3-O4 -2°; O4-C5-O6-C7 -81°; C5-O6-C7-O8 0°; O6-C7-C9-C10 0°; N18-C19-S20-H29 165° | 5.2

**C=Cc1oc(OC)cc1NO**

1: C1-C2-C3-O4 2°; O4-C5-O6-C7 180°; C8-C9-N10-O11 60°; C9-N10-O11-H20 -128° | 0.0
2: C1-C2-C3-O4 162°; O4-C5-O6-C7 180°; C8-C9-N10-O11 36°; C9-N10-O11-H20 -127° | 1.5
3: C1-C2-C3-O4 2°; O4-C5-O6-C7 -5°; C8-C9-N10-O11 55°; C9-N10-O11-H20 -125° | 5.2
4: C1-C2-C3-O4 2°; O4-C5-O6-C7 0°; C8-C9-N10-O11 162°; C9-N10-O11-H20 124° | 5.9
5: C1-C2-C3-O4 162°; O4-C5-O6-C7 -4°; C8-C9-N10-O11 35°; C9-N10-O11-H20 -126° | 6.6

**C=Cc1onc(O[C@@H]2CCCCS[C@@H]2CC)c1CC**

1: C1-C2-C3-O4 -1°; N5-C6-O7-C8 -1°; C6-O7-C8-C9 -81°; S13-C14-C15-C16 180°; C6-C17-C18-C19 72° | 0.0
2: C1-C2-C3-O4 -1°; N5-C6-O7-C8 0°; C6-O7-C8-C9 -80°; S13-C14-C15-C16 180°; C6-C17-C18-C19 -69° | 1.5
3: C1-C2-C3-O4 -1°; N5-C6-O7-C8 -2°; C6-O7-C8-C9 -79°; S13-C14-C15-C16 -179°; C6-C17-C18-C19 70° | 1.7
4: C1-C2-C3-O4 0°; N5-C6-O7-C8 1°; C6-O7-C8-C9 -159°; S13-C14-C15-C16 55°; C6-C17-C18-C19 -72° | 10.0
5: C1-C2-C3-O4 0°; N5-C6-O7-C8 -1°; C6-O7-C8-C9 -82°; S13-C14-C15-C16 179°; C6-C17-C18-C19 -68° | 11.6

**C=Cc1sc(C#CN2CCc3csc(/C=N/O)c32)c(Br)c1/C=N/O**

1: C1-C2-C3-S4 -11°; S13-C14-C15-N16 0°; C15-N16-O17-H34 -180°; C19-C21-C22-N23 165°; C22-N23-O24-H36 178° | 0.0
2: C1-C2-C3-S4 9°; S13-C14-C15-N16 0°; C15-N16-O17-H34 180°; C19-C21-C22-N23 -159°; C22-N23-O24-H36 -177° | 3.8
3: C1-C2-C3-S4 -14°; S13-C14-C15-N16 -1°; C15-N16-O17-H34 -180°; C19-C21-C22-N23 162°; C22-N23-O24-H36 177° | 3.9
4: C1-C2-C3-S4 3°; S13-C14-C15-N16 -1°; C15-N16-O17-H34 -180°; C19-C21-C22-N23 20°; C22-N23-O24-H36 -180° | 13.0
5: C1-C2-C3-S4 7°; S13-C14-C15-N16 -1°; C15-N16-O17-H34 -180°; C19-C21-C22-N23 19°; C22-N23-O24-H36 180° | 13.0

**C=Cc1sc(C#CN2CCc3csc(/C=N/O)c32)c(Br)c1/C=N\O**

1: C1-C2-C3-S4 -3°; S13-C14-C15-N16 0°; C15-N16-O17-H34 -179°; C19-C21-C22-N23 129°; C22-N23-O24-H36 -176° | 0.0
2: C1-C2-C3-S4 4°; S13-C14-C15-N16 1°; C15-N16-O17-H34 -179°; C19-C21-C22-N23 -128°; C22-N23-O24-H36 176° | 0.2
3: C1-C2-C3-S4 -5°; S13-C14-C15-N16 0°; C15-N16-O17-H34 -180°; C19-C21-C22-N23 127°; C22-N23-O24-H36 -177° | 1.3
4: C1-C2-C3-S4 -3°; S13-C14-C15-N16 -1°; C15-N16-O17-H34 -180°; C19-C21-C22-N23 129°; C22-N23-O24-H36 -177° | 1.3
5: C1-C2-C3-S4 4°; S13-C14-C15-N16 0°; C15-N16-O17-H34 -180°; C19-C21-C22-N23 68°; C22-N23-O24-H36 -178° | 7.1

**C=Cc1sc(C#CN2CCc3csc(/C=N\O)c32)c(Br)c1/C=N\O**

1: C1-C2-C3-S4 3°; S13-C14-C15-N16 0°; C15-N16-O17-H34 -180°; C19-C21-C22-N23 -129°; C22-N23-O24-H36 176° | 0.0
2: C1-C2-C3-S4 -7°; S13-C14-C15-N16 1°; C15-N16-O17-H34 -180°; C19-C21-C22-N23 128°; C22-N23-O24-H36 -176° | 2.5
3: C1-C2-C3-S4 1°; S13-C14-C15-N16 1°; C15-N16-O17-H34 -180°; C19-C21-C22-N23 -128°; C22-N23-O24-H36 176° | 2.6
4: C1-C2-C3-S4 -2°; S13-C14-C15-N16 1°; C15-N16-O17-H34 -180°; C19-C21-C22-N23 127°; C22-N23-O24-H36 -176° | 2.8
5: C1-C2-C3-S4 -4°; S13-C14-C15-N16 -1°; C15-N16-O17-H34 180°; C19-C21-C22-N23 -67°; C22-N23-O24-H36 178° | 5.3